**Geometry (computed, gas phase, Å, at the energy minimum)**

**C[C@H]1CCC(=O)[C@H](Br)C1, C7H11BrO**

20
C[C@H]1CCC(=O)[C@H](Br)C1 C7H11BrO
H 0.8602 -1.1831 -1.1345
Br -2.0733 2.0602 0.7239
H -2.7238 -0.3195 0.6133
H 0.7473 1.2501 0.6865
C 0.7378 0.1673 0.5306
H 2.8559 -0.0526 0.9193
O -2.5072 -0.4674 -1.8586
C 0.8438 -0.1013 -0.9682
C -0.3216 0.5169 -1.7475
C 1.9080 -0.4470 1.2838
H -0.2834 1.6039 -1.6492
H 1.7862 0.2912 -1.3519
H 1.9225 -1.5303 1.1517
C -0.5855 -0.3762 1.0614
H -0.5927 -1.4656 0.9359
H 1.8429 -0.2390 2.3514
C -1.7976 0.1614 0.3176
C -1.6377 0.0411 -1.1886
H -0.2906 0.2638 -2.8046
H -0.6913 -0.1739 2.1276

Rotational constants (GHz): 1.463, 0.900, 0.666

**C[C@H]1CCC(=O)[C@@H](Br)C1, C7H11BrO**

20
C[C@H]1CCC(=O)[C@@H](Br)C1 C7H11BrO
H 1.5572 -1.8784 1.7781
H 1.5812 1.1399 -2.0612
H -0.1005 -1.8246 2.3804
H 2.2541 -0.3831 -0.1522
H -1.1428 1.9400 0.4048
C 1.2063 -0.2739 -0.4342
C 0.5162 -1.7435 1.4862
C -1.1505 -0.2143 0.4014
C 1.0014 1.0662 -1.1442
C -1.3739 1.1294 -0.2873
H 0.2464 -2.5612 0.8162
O -0.8410 1.4823 -2.6165
C -0.4568 1.2671 -1.4945
H -1.4523 -1.0147 -0.2801
Br -3.2305 1.3647 -0.7636
H 1.3066 1.8768 -0.4762
C 0.3143 -0.4032 0.7955
H 0.9763 -1.0891 -1.1264
H 0.5836 0.3959 1.4960
H -1.7953 -0.2763 1.2777

Rotational constants (GHz): 1.911, 0.706, 0.542

**COc1cc(O)c(N)nc1/C=N/O, C7H9N3O3**

22
COc1cc(O)c(N)nc1/C=N/O C7H9N3O3
H 2.3834 -1.2831 -0.7842
C -0.2675 -2.9879 1.1815
O 0.5103 -2.0422 0.4709
C -0.8800 1.7355 -0.1598
C 0.7377 0.1276 -0.4155
C -0.0327 -0.8106 0.2868
H -0.7323 3.5148 -1.0349
O -2.9745 1.2276 0.8845
H -0.4996 -2.6302 2.1856
H 4.4372 0.6656 -2.4035
N 0.3035 1.3803 -0.6126
H -3.1643 2.0503 0.4148
O 3.9752 -0.0464 -1.9563
H 0.3406 -3.8831 1.2472
H -1.4253 3.5822 0.4493
H -1.1937 -3.2144 0.6511
C 2.0484 -0.2632 -0.9355
H -1.9539 -1.1347 1.2530
N -1.3653 3.0415 -0.4048
C -1.7331 0.8411 0.4979
C -1.2985 -0.4469 0.7428
N 2.7843 0.5760 -1.5582

Rotational constants (GHz): 1.019, 0.595, 0.377

**COc1cc(O)c(N)nc1/C=N\O, C7H9N3O3**

22
COc1cc(O)c(N)nc1/C=N\O C7H9N3O3
C -0.9359 -1.0880 0.0247
C 0.1559 -2.6670 -1.9816
C -1.4254 -0.2486 1.0121
C -0.7429 0.9314 1.3072
C 1.9908 0.9691 -1.1062
N 2.6985 2.0398 -0.9705
C 0.2048 -0.7025 -0.6690
O 0.7745 -1.4345 -1.6540
H -0.8681 2.6904 2.2534
O -2.5611 -0.5741 1.6722
H 0.1515 -3.3417 -1.1247
H -2.8452 0.2212 2.1422
H -0.8650 -2.5117 -2.3327
C 0.8164 0.5274 -0.3581
O 2.3378 2.9269 0.0122
H 1.5490 2.5636 0.4662
H -1.4671 -2.0010 -0.1936
H 2.3377 0.3217 -1.8970
N -1.2803 1.7700 2.3095
H 0.7528 -3.0950 -2.7789
H -1.1103 1.4022 3.2374
N 0.3316 1.3006 0.6292

Rotational constants (GHz): 0.896, 0.759, 0.413

**CS[C@H]1O[C@H](Oc2ccnnc2)CCCS1, C10H14N2O2S2**

30
CS[C@H]1O[C@H](Oc2ccnnc2)CCCS1 C10H14N2O2S2
C -1.5582 0.6775 -1.5863
C 2.0928 1.6357 2.6434
C -0.2880 -0.7032 -3.3406
H 1.9174 1.0536 0.5738
C -0.3545 0.7081 -0.6716
S -0.6911 -2.2081 -2.4254
C -0.2053 -1.6696 -0.7356
C -1.2113 0.4809 -3.0589
H 0.7509 -0.4579 -3.1371
S 0.8618 -2.9513 -0.0950
H -0.3573 -1.0002 -4.3865
H -0.7416 1.3837 -3.4577
O 0.4716 -0.4288 -0.7429
H -2.1474 0.3450 -3.6005
C 0.7980 -2.5239 1.6564
H 1.4133 -3.2548 2.1757
H -1.5855 1.3971 3.0356
H -2.0947 1.6161 -1.4503
H 1.2039 -1.5304 1.8293
N 1.5401 1.8816 3.8240
H 3.1706 1.7222 2.6192
H 0.3101 1.5419 -0.9080
H -0.2208 -2.5871 2.0330
O -0.8640 0.8761 0.6437
C -0.5165 1.4572 2.8824
C 0.0231 1.1925 1.6171
H -1.0952 -1.5992 -0.1090
C 1.3930 1.2773 1.4892
N 0.2107 1.7859 3.9371
H -2.2259 -0.1180 -1.2547

Rotational constants (GHz): 0.756, 0.286, 0.231

**CS[C@H]1O[C@@H](Oc2ccnnc2)CCCS1, C10H14N2O2S2**

30
CS[C@H]1O[C@@H](Oc2ccnnc2)CCCS1 C10H14N2O2S2
C -0.8180 0.0236 2.0067
C -1.7706 -0.5031 2.8896
C 0.1991 0.7745 -1.5295
N -2.8114 1.5256 3.2034
C -2.4876 0.5597 -1.9641
H 1.3840 0.4915 0.6199
H -1.7498 -1.5564 3.1336
C 2.3450 -0.8317 -2.2268
N -2.7221 0.2157 3.4610
S -0.9466 0.6226 -2.9013
C 1.8503 -1.5971 0.1883
H -2.0451 3.1306 2.2174
C -0.8962 1.3724 1.7416
H 3.4192 -2.2784 -1.0767
C 2.8917 -1.3393 -0.8962
H 3.6349 -0.6252 -0.5371
H -2.5121 -0.3189 -1.3264
H 3.1156 -0.8918 -2.9939
H 1.2385 -2.4631 -0.0697
C 0.8815 -0.4599 0.4215
C -1.9246 2.0683 2.3803
H -2.6097 1.4611 -1.3666
H 2.3521 -1.8173 1.1306
O 0.0956 -0.8507 1.5281
H -3.2929 0.5063 -2.6925
H 1.4848 -1.4045 -2.5720
H -0.2110 1.8932 1.0920
O 0.0137 -0.3373 -0.6864
S 1.8892 0.9219 -2.1806
H 0.0026 1.7078 -0.9941

Rotational constants (GHz): 0.691, 0.292, 0.235